## Computed geometry (gas phase, Å, at the energy minimum)

33
C10H18N2O3
C 0.438 0.513 -0.555
H -1.923 -1.024 0.507
H 1.312 0.312 0.070
H 1.543 1.988 -1.726
H -0.103 -0.649 3.536
H 1.495 -2.017 -0.882
C 1.311 -1.064 -2.793
H 0.847 -1.163 1.420
C -0.976 -1.517 0.294
C 0.701 -1.734 -1.578
O -0.638 3.558 -0.948
H -1.922 0.901 2.997
N -1.383 0.480 2.258
H 0.170 1.255 -2.579
C -0.449 1.523 0.193
H 2.091 -1.675 -3.241
H -1.216 -2.529 -0.038
O 1.920 0.165 -2.448
H 0.191 -2.649 -1.886
H 0.594 1.249 2.068
H -1.476 1.489 -0.165
O 1.059 3.291 0.374
H 0.534 -0.886 -3.548
H -0.700 2.430 2.105
H -1.658 -1.369 3.112
H -1.072 -0.553 -1.607
H -0.007 -2.587 1.928
C 0.993 1.063 -1.878
C -0.430 1.442 1.733
N 0.023 2.909 -0.152
C -0.825 -0.785 2.720
C -0.291 -0.805 -0.878
C -0.154 -1.562 1.588
SMILES: O=[N+]([O-])[C@@H]1CNCCC[C@@H]2CCOC[C@H]21